**Calculated binding of pairs of molecules (isolated molecules, best geometry found, against the relaxed molecules far apart, machine-learned potential, ±0.1 kcal/mol)**

pair                                                  binding energy (kcal/mol)  closest contact
benzene (c1ccccc1) with 2-pyridone (O=c1cccc[nH]1)    5.9                        C···H 2.45 Å
FCCS with N-methylacetamide (CNC(C)=O)                7.5                        H···O 2.23 Å
CC#CCCBr with chlorobenzene (Clc1ccccc1)              4.5                        H···C 2.79 Å
carbon dioxide (O=C=O) with hydrazine (NN)            4.1                        O···H 2.43 Å
C[SiH2]C1CCC1 with methanol (CO)                      3.3                        H···H 2.00 Å
[C-]#[N+]CC#CC with acetaldehyde (CC=O)               5.3                        H···O 2.39 Å
N#CCBr with water (O)                                 5.2                        H···O 2.45 Å
indole (c1ccc2[nH]ccc2c1) with bromine (BrBr)         5.9                        C···Br 2.90 Å
CC(C)CCBr with phenol (Oc1ccccc1)                     6.8                        H···O 2.52 Å
Nc1cncs1 with thiophene (c1ccsc1)                     4.6                        H···C 2.57 Å
sulfur dioxide (O=S=O) with carbon disulfide (S=C=S)  2.2                        O···C 3.40 Å
C=CCC(N)=O with ethylene oxide (C1CO1)                8.9                        H···O 1.91 Å